Geometry, computed (gas phase, Å, at the energy minimum)

CS(=O)(=O)[C@H]1CCCN(C#N)S[C@@H]1/N=C\c1cccnn1, C12H15N5O2S2:

Rotational constants (GHz): 0.376, 0.212, 0.167

36
CS(=O)(=O)[C@H]1CCCN(C#N)S[C@@H]1/N=C\c1cccnn1
C 3.433 0.685 -0.030
S 2.472 -0.352 -1.085
O 3.077 -0.287 -2.387
O 2.296 -1.631 -0.453
C 0.843 0.458 -1.193
C 0.229 0.161 -2.570
C -0.358 1.407 -3.230
C -1.635 1.898 -2.573
N -1.506 2.091 -1.120
C -0.834 3.163 -0.690
N -0.241 4.103 -0.344
S -1.706 0.761 -0.080
C -0.025 -0.001 -0.026
N 0.619 0.337 1.230
C 0.289 -0.241 2.314
C -0.756 -1.259 2.553
C -0.698 -2.053 3.703
C -1.700 -2.977 3.881
C -2.695 -3.030 2.905
N -2.719 -2.243 1.832
N -1.743 -1.360 1.661
H 3.540 1.656 -0.505
H 4.399 0.191 0.047
H 2.942 0.766 0.933
H 1.074 1.521 -1.090
H 1.004 -0.236 -3.222
H -0.535 -0.611 -2.464
H 0.390 2.203 -3.225
H -0.581 1.192 -4.277
H -2.435 1.171 -2.700
H -1.957 2.845 -3.004
H -0.197 -1.074 -0.116
H 0.852 0.041 3.202
H 0.111 -1.935 4.410
H -1.731 -3.635 4.736
H -3.518 -3.726 2.974

C=CCC1=C[C@H]1NC(C)=O, C8H11NO:

Rotational constants (GHz): 2.279, 0.824, 0.657

21
C=CCC1=C[C@H]1NC(C)=O
C -0.643 -2.195 -2.898
C -0.356 -1.629 -1.728
C -1.370 -0.926 -0.874
C -1.018 0.499 -0.692
C -1.283 1.769 -0.681
C 0.128 1.392 -0.365
N 0.606 1.454 0.996
C 1.081 0.359 1.643
C 1.594 0.594 3.043
O 1.094 -0.752 1.135
H -1.647 -2.172 -3.302
H 0.115 -2.698 -3.479
H 0.650 -1.652 -1.327
H -2.368 -1.011 -1.305
H -1.378 -1.388 0.116
H -1.967 2.586 -0.809
H 0.915 1.545 -1.098
H 0.659 2.344 1.456
H 1.095 -0.101 3.714
H 2.658 0.370 3.063
H 1.436 1.612 3.393

CO[C@H]1CCCC[C@H]2O[C@@H]2[C@H]1CO, C10H18O3:

Rotational constants (GHz): 1.011, 0.751, 0.497

31
CO[C@H]1CCCC[C@H]2O[C@@H]2[C@H]1CO
C 2.167 1.760 1.120
O 1.041 1.569 0.290
C 1.117 0.386 -0.505
C 1.141 -0.885 0.368
C 0.172 -0.933 1.577
C -0.905 -2.032 1.562
C -2.150 -1.712 0.719
C -1.668 -1.274 -0.624
O -2.431 -0.438 -1.501
C -1.299 0.119 -0.817
C -0.026 0.443 -1.531
C -0.074 1.762 -2.298
O -0.560 2.846 -1.533
H 2.070 2.744 1.570
H 2.215 1.011 1.913
H 3.092 1.719 0.537
H 2.062 0.424 -1.065
H 2.160 -1.001 0.740
H 0.978 -1.739 -0.292
H -0.301 0.042 1.707
H 0.774 -1.088 2.473
H -1.224 -2.223 2.587
H -0.457 -2.963 1.204
H -2.719 -0.901 1.177
H -2.800 -2.586 0.661
H -1.091 -2.018 -1.168
H -1.588 0.823 -0.046
H 0.168 -0.352 -2.258
H -0.757 1.654 -3.140
H 0.923 1.981 -2.700
H -0.030 2.859 -0.730

CO[C@H]1CCCC[C@H]2O[C@@H]2[C@@H]1CO, C10H18O3:

Rotational constants (GHz): 0.930, 0.760, 0.499

31
CO[C@H]1CCCC[C@H]2O[C@@H]2[C@@H]1CO
C 1.557 2.847 -0.499
O 1.180 1.598 -1.034
C 1.307 0.530 -0.108
C 0.367 0.703 1.106
C -1.064 1.231 0.829
C -2.230 0.290 1.176
C -2.539 -0.783 0.120
C -1.254 -1.478 -0.185
O -1.011 -2.153 -1.432
C -0.364 -0.887 -1.172
C 1.109 -0.759 -0.922
C 1.727 -1.971 -0.234
O 1.606 -3.144 -1.010
H 0.855 3.195 0.263
H 1.561 3.556 -1.322
H 2.558 2.799 -0.061
H 2.338 0.525 0.275
H 0.860 1.394 1.792
H 0.328 -0.247 1.642
H -1.199 2.136 1.422
H -1.142 1.549 -0.212
H -2.020 -0.197 2.133
H -3.130 0.887 1.330
H -3.299 -1.471 0.493
H -2.921 -0.321 -0.791
H -0.806 -2.000 0.654
H -0.781 -0.091 -1.778
H 1.633 -0.616 -1.869
H 1.298 -2.117 0.764
H 2.794 -1.794 -0.099
H 0.679 -3.211 -1.269

CN(C)[C@H](C[C@H]1CO1)C(=O)O, C7H13NO3:

Rotational constants (GHz): 1.672, 0.791, 0.617

24
CN(C)[C@H](C[C@H]1CO1)C(=O)O
C 0.667 1.999 0.011
N 0.279 0.943 0.940
C -1.161 0.952 1.182
C 0.810 -0.378 0.605
C 0.027 -1.259 -0.369
C -0.019 -0.730 -1.770
C -1.116 -1.063 -2.674
O -1.038 0.234 -2.071
C 1.069 -1.151 1.911
O 1.206 -2.343 1.960
O 1.172 -0.360 2.980
H 1.749 1.995 -0.109
H 0.193 1.899 -0.969
H 0.376 2.959 0.436
H -1.419 0.168 1.895
H -1.433 1.910 1.621
H -1.740 0.809 0.265
H 1.808 -0.213 0.185
H 0.517 -2.234 -0.373
H -0.990 -1.420 -0.010
H 0.941 -0.489 -2.219
H -0.948 -1.078 -3.743
H -1.924 -1.685 -2.309
H 0.972 0.534 2.625

CN(C)[C@H](C[C@@H]1CO1)C(=O)O, C7H13NO3:

Rotational constants (GHz): 1.409, 0.933, 0.682

24
CN(C)[C@H](C[C@@H]1CO1)C(=O)O
C 1.408 -0.677 1.166
N 0.383 -1.157 0.245
C 0.746 -2.495 -0.221
C 0.168 -0.293 -0.915
C 0.134 1.212 -0.616
C -0.970 1.663 0.298
C -0.850 2.903 1.060
O -0.707 1.635 1.707
C -1.176 -0.652 -1.555
O -1.452 -0.391 -2.693
O -2.045 -1.220 -0.710
H 1.100 0.254 1.627
H 2.377 -0.543 0.664
H 1.535 -1.421 1.949
H -0.009 -2.877 -0.907
H 0.808 -3.169 0.631
H 1.714 -2.491 -0.738
H 0.936 -0.457 -1.682
H 1.093 1.540 -0.214
H -0.001 1.705 -1.581
H -1.971 1.332 0.043
H -1.740 3.454 1.331
H 0.064 3.479 0.985
H -1.545 -1.333 0.124